**Reaction enthalpies from bond strengths, calculated (isolated molecules, 298.15 K, bond dissociation enthalpies in kJ/mol, machine-learned potential, ±2 kJ/mol)**

NC(=O)[SiH2]CC1CCC1 + ClCl -> NC(=O)[SiH2]CC1CCC1Cl + Cl; broken C-H in NC(=O)[SiH2]CC1CCC1 422.7, Cl-Cl in ClCl 242.0; formed C-Cl in NC(=O)[SiH2]CC1CCC1Cl 374.4, H-Cl in Cl 431.1; ΔH 664.7 - 805.5 = -140.8 kJ/mol

NCC[SiH2]c1ccc(C(F)(F)F)cc1 + N -> NCN + C[SiH2]c1ccc(C(F)(F)F)cc1; broken C-C in NCC[SiH2]c1ccc(C(F)(F)F)cc1 340.7, N-H in N 448.6; formed C-N in NCN 342.5, C-H in C[SiH2]c1ccc(C(F)(F)F)cc1 425.6; ΔH 789.3 - 768.1 = 21.2 kJ/mol

NC[SiH2]c1ccncc1 + CCl -> C + NC(Cl)[SiH2]c1ccncc1; broken H-C in NC[SiH2]c1ccncc1 358.2, C-Cl in CCl 349.7; formed H-C in C 438.0, C-Cl in NC(Cl)[SiH2]c1ccncc1 314.5; ΔH 707.9 - 752.5 = -44.6 kJ/mol